Calculated electron affinities of radicals (gas phase, 298.15 K, ±0.5 kcal/mol)

radical: anion, electron affinity (kcal/mol)
- [NH]Cc1ccc(CN)cn1: [NH-]Cc1ccc(CN)cn1, 24.7
- [NH]Cc1ccc(CN)nc1: [NH-]Cc1ccc(CN)nc1, 28.5
- C=C[C](C#N)SC#N: C=C[C-](C#N)SC#N, 65.3